Bond dissociation enthalpy by substituent (computed, gas phase, 298.15 K, ±0.5 kcal/mol)

substituent: molecule | product | bond dissociation enthalpy (kcal/mol)
dimethylamino: Cc1cc(N(C)C)no1 | Cc1[c]c(N(C)C)no1 + [H] | 120.2
H: Cc1ccno1 | Cc1[c]cno1 + [H] | 121.3
benzyl: Cc1cc(Cc2ccccc2)no1 | Cc1[c]c(Cc2ccccc2)no1 + [H] | 121.3
methylthio: CSc1cc(C)on1 | CSc1[c]c(C)on1 + [H] | 121.6
cyano: Cc1cc(C#N)no1 | Cc1[c]c(C#N)no1 + [H] | 122.8